Bond strengths, calculated (gas phase, 298.15 K, some bonds left out, machine-learned potential, ±0.5 kcal/mol):

OB(O)C1CCCC1Cl:

bond	radicals formed	bond dissociation enthalpy (kcal/mol)
B-O	[OH] + O[B]C1CCCC1Cl	150.0
O-H	[O]B(O)C1CCCC1Cl + [H]	115.6
C-B	O[B]O + ClC1[CH]CCC1	98.7
C-H	OB(O)C1C[CH]CC1Cl + [H]	96.9
C-H	OB(O)C1[CH]CCC1Cl + [H]	96.6
C-H	OB(O)C1CC[CH]C1Cl + [H]	96.6
C-H	OB(O)C1CCC[C]1Cl + [H]	94.8
C-H	OB(O)[C]1CCCC1Cl + [H]	89.4
C-Cl	OB(O)C1[CH]CCC1 + [Cl]	84.1

OB(O)C1CCCCN1:

bond	radicals formed	bond dissociation enthalpy (kcal/mol)
B-O	[OH] + O[B]C1CCCCN1	150.9
O-H	[O]B(O)C1CCCCN1 + [H]	114.5
C-H	OB(O)C1CC[CH]CN1 + [H]	99.3
C-H	OB(O)C1[CH]CCCN1 + [H]	99.1
C-H	OB(O)C1C[CH]CCN1 + [H]	98.8
C-B	O[B]O + [CH]1CCCCN1	95.2
C-H	OB(O)C1CCC[CH]N1 + [H]	94.0
N-H	OB(O)C1CCCC[N]1 + [H]	93.4
C-H	OB(O)[C]1CCCCN1 + [H]	81.4

OB(O)C1CCCCO1:

bond	radicals formed	bond dissociation enthalpy (kcal/mol)
B-O	[OH] + O[B]C1CCCCO1	147.5
O-H	[O]B(O)C1CCCCO1 + [H]	112.8
C-H	OB(O)C1CC[CH]CO1 + [H]	98.0
C-H	OB(O)C1C[CH]CCO1 + [H]	97.8
C-H	OB(O)C1[CH]CCCO1 + [H]	96.6
C-H	OB(O)C1CCC[CH]O1 + [H]	95.1
C-B	O[B]O + [CH]1CCCCO1	94.5

OB(O)C1CCCN1:

bond	radicals formed	bond dissociation enthalpy (kcal/mol)
B-O	[OH] + O[B]C1CCCN1	146.8
O-H	[O]B(O)C1CCCN1 + [H]	103.9
C-H	OB(O)C1C[CH]CN1 + [H]	97.1
C-H	OB(O)C1[CH]CCN1 + [H]	96.2
C-B	O[B]O + [CH]1CCCN1	91.8
C-H	OB(O)C1CC[CH]N1 + [H]	90.8
N-H	OB(O)C1CCC[N]1 + [H]	87.3
C-H	OB(O)[C]1CCCN1 + [H]	76.3

OB(O)C1CCCNC1:

bond	radicals formed	bond dissociation enthalpy (kcal/mol)
B-O	[OH] + O[B]C1CCCNC1	152.8
O-H	[O]B(O)C1CCCNC1 + [H]	115.4
C-B	O[B]O + [CH]1CCCNC1	103.3
C-H	OB(O)C1C[CH]CNC1 + [H]	102.6
C-H	OB(O)C1[CH]CCNC1 + [H]	97.3
N-H	OB(O)C1CCC[N]C1 + [H]	96.7
C-H	OB(O)C1CC[CH]NC1 + [H]	96.5
C-H	OB(O)[C]1CCCNC1 + [H]	94.1
C-H	OB(O)C1[CH]NCCC1 + [H]	93.4

OB(O)C1CCCS1:

bond	radicals formed	bond dissociation enthalpy (kcal/mol)
B-O	[OH] + O[B]C1CCCS1	149.3
O-H	[O]B(O)C1CCCS1 + [H]	112.9
C-H	OB(O)C1C[CH]CS1 + [H]	99.1
C-H	OB(O)C1[CH]CCS1 + [H]	97.7
C-B	O[B]O + [CH]1CCCS1	95.9
C-H	OB(O)C1CC[CH]S1 + [H]	92.0
C-H	OB(O)[C]1CCCS1 + [H]	83.3